Relaxed molecules, calculated positions (Å). Atoms in the order of the SMILES, hydrogens last

COCC(=O)OC(=O)CCC#N

{"atoms": ["C", "O", "C", "C", "O", "O", "C", "O", "C", "C", "C", "N", "H", "H", "H", "H", "H", "H", "H", "H", "H"],
 "positions": [[0.927, -1.982, -0.972], [0.602, -0.641, -1.303], [-0.556, -0.571, -2.086], [-1.111, 0.836, -2.058], [-1.734, 1.336, -2.938], [-0.774, 1.582, -0.938], [-0.797, 0.962, 0.279], [-1.524, 0.046, 0.539], [0.131, 1.649, 1.239], [0.22, 0.906, 2.566], [0.926, -0.368, 2.427], [1.51, -1.357, 2.301], [0.117, -2.437, -0.395], [1.109, -2.57, -1.873], [1.821, -1.953, -0.359], [-0.362, -0.814, -3.132], [-1.336, -1.24, -1.708], [1.105, 1.742, 0.762], [-0.248, 2.659, 1.397], [-0.777, 0.705, 2.955], [0.754, 1.512, 3.296]]}

Bonds of each atom but hydrogen, with their lengths:
C1: O2 1.419, H13 1.094, H14 1.091, H15 1.084
O2: C1 1.419, C3 1.400
C3: O2 1.400, C4 1.513, H16 1.091, H17 1.095
C4: C3 1.513, O5 1.188, O6 1.387
O5: C4 1.188
O6: C4 1.387, C7 1.366
C7: O6 1.366, O8 1.198, C9 1.502
O8: C7 1.198
C9: C7 1.502, C10 1.523, H18 1.089, H19 1.090
C10: C9 1.523, C11 1.463, H20 1.089, H21 1.089
C11: C10 1.463, N12 1.155
N12: C11 1.155

Angles: C1–O2–C3 112°, O2–C3–C4 110°, C3–C4–O5 125°, C3–C4–O6 115°, O5–C4–O6 120°, C4–O6–C7 118°, O6–C7–O8 123°, O6–C7–C9 111°, O8–C7–C9 126°, C7–C9–C10 112°, C9–C10–C11 112°, C10–C11–N12 178°

C=C(C)[C@H]1CC[C@H]1P(C)C

{"atoms": ["C", "C", "C", "C", "C", "C", "C", "P", "C", "C", "H", "H", "H", "H", "H", "H", "H", "H", "H", "H", "H", "H", "H", "H", "H", "H", "H"],
 "positions": [[1.233, 0.765, 2.23], [-0.009, 0.693, 1.747], [-1.123, 0.041, 2.513], [-0.398, 1.241, 0.41], [0.517, 2.17, -0.409], [-0.067, 1.537, -1.688], [-0.475, 0.3, -0.841], [0.846, -0.984, -0.925], [0.416, -1.652, -2.585], [0.099, -2.316, 0.098], [1.479, 0.342, 3.194], [2.032, 1.241, 1.68], [-1.876, 0.782, 2.791], [-1.629, -0.71, 1.903], [-0.76, -0.438, 3.421], [-1.379, 1.717, 0.503], [1.563, 1.893, -0.295], [0.404, 3.241, -0.262], [0.611, 1.373, -2.524], [-0.946, 2.076, -2.041], [-1.449, -0.147, -1.054], [1.019, -2.539, -2.782], [0.647, -0.916, -3.353], [-0.64, -1.919, -2.655], [0.639, -3.244, -0.09], [0.2, -2.076, 1.154], [-0.955, -2.469, -0.142]]}

Bonds of each atom but hydrogen, with their lengths:
C1: C2 1.335, H11 1.081, H12 1.080
C2: C1 1.335, C3 1.501, C4 1.496
C3: C2 1.501, H13 1.092, H14 1.092, H15 1.089
C4: C2 1.496, C5 1.540, C7 1.567, H16 1.094
C5: C4 1.540, C6 1.542, H17 1.088, H18 1.087
C6: C5 1.542, C7 1.554, H19 1.089, H20 1.090
C7: C4 1.567, C6 1.554, P8 1.844, H21 1.093
P8: C7 1.844, C9 1.840, C10 1.838
C9: P8 1.840, H22 1.090, H23 1.089, H24 1.091
C10: P8 1.838, H25 1.090, H26 1.088, H27 1.092

Angles: C1–C2–C3 122°, C1–C2–C4 123°, C3–C2–C4 115°, C2–C4–C5 123°, C2–C4–C7 120°, C5–C4–C7 88°, C4–C5–C6 88°, C5–C6–C7 89°, C4–C7–C6 87°, C4–C7–P8 115°, C6–C7–P8 110°, C7–P8–C9 97°, C7–P8–C10 101°, C9–P8–C10 98°

NC/C=C/C=C/C=C\Br

{"atoms": ["N", "C", "C", "C", "C", "C", "C", "C", "Br", "H", "H", "H", "H", "H", "H", "H", "H", "H", "H"],
 "positions": [[1.461, 3.286, -1.667], [1.615, 2.573, -0.397], [1.241, 1.139, -0.577], [0.31, 0.507, 0.153], [-0.044, -0.882, -0.037], [-0.981, -1.521, 0.691], [-1.321, -2.908, 0.479], [-2.236, -3.62, 1.147], [-3.292, -2.921, 2.541], [0.483, 3.322, -1.923], [1.78, 4.241, -1.576], [1.032, 2.997, 0.428], [2.669, 2.638, -0.117], [1.758, 0.606, -1.368], [-0.216, 1.048, 0.933], [0.485, -1.425, -0.815], [-1.512, -0.986, 1.469], [-0.785, -3.437, -0.301], [-2.447, -4.656, 0.941]]}

Bonds of each atom but hydrogen, with their lengths:
N1: C2 1.465, H10 1.012, H11 1.011
C2: N1 1.465, C3 1.493, H12 1.096, H13 1.092
C3: C2 1.493, C4 1.341, H14 1.085
C4: C3 1.341, C5 1.446, H15 1.085
C5: C4 1.446, C6 1.348, H16 1.086
C6: C5 1.348, C7 1.444, H17 1.083
C7: C6 1.444, C8 1.338, H18 1.084
C8: C7 1.338, Br9 1.883, H19 1.077
Br9: C8 1.883

Angles: N1–C2–C3 110°, C2–C3–C4 124°, C3–C4–C5 123°, C4–C5–C6 124°, C5–C6–C7 123°, C6–C7–C8 127°, C7–C8–Br9 124°

C=CO[C@H](/C=C/c1ccncc1)S(C)(=O)=O

{"atoms": ["C", "C", "O", "C", "C", "C", "C", "C", "C", "N", "C", "C", "S", "C", "O", "O", "H", "H", "H", "H", "H", "H", "H", "H", "H", "H", "H", "H", "H"],
 "positions": [[-2.59, -1.871, 2.952], [-1.415, -2.083, 2.374], [-0.996, -1.281, 1.336], [0.3, -1.497, 0.865], [0.847, -0.275, 0.212], [0.17, 0.873, 0.121], [0.665, 2.096, -0.52], [1.836, 2.155, -1.279], [2.217, 3.363, -1.842], [1.528, 4.503, -1.71], [0.408, 4.441, -0.988], [-0.06, 3.279, -0.387], [0.311, -2.891, -0.311], [-0.882, -2.414, -1.518], [-0.187, -4.039, 0.39], [1.613, -2.921, -0.913], [-2.902, -2.513, 3.759], [-3.242, -1.074, 2.626], [-0.742, -2.882, 2.651], [0.973, -1.855, 1.654], [1.842, -0.39, -0.198], [-0.816, 0.93, 0.564], [2.444, 1.278, -1.446], [3.121, 3.425, -2.434], [-0.146, 5.365, -0.887], [-0.978, 3.298, 0.185], [-1.835, -2.259, -1.021], [-0.941, -3.249, -2.212], [-0.54, -1.515, -2.023]]}

Bonds of each atom but hydrogen, with their lengths:
C1: C2 1.327, H17 1.077, H18 1.080
C2: C1 1.327, O3 1.377, H19 1.081
O3: C2 1.377, C4 1.396
C4: O3 1.396, C5 1.490, S13 1.824, H20 1.097
C5: C4 1.490, C6 1.336, H21 1.082
C6: C5 1.336, C7 1.467, H22 1.082
C7: C6 1.467, C8 1.397, C12 1.394
C8: C7 1.397, C9 1.386, H23 1.080
C9: C8 1.386, N10 1.339, H24 1.082
N10: C9 1.339, C11 1.334
C11: N10 1.334, C12 1.389, H25 1.082
C12: C7 1.394, C11 1.389, H26 1.082
S13: C4 1.824, C14 1.763, O15 1.434, O16 1.435
C14: S13 1.763, H27 1.086, H28 1.087, H29 1.086
O15: S13 1.434
O16: S13 1.435

Angles: C1–C2–O3 120°, C2–O3–C4 117°, O3–C4–C5 111°, O3–C4–S13 110°, C5–C4–S13 110°, C4–C5–C6 123°, C5–C6–C7 125°, C6–C7–C8 124°, C6–C7–C12 119°, C8–C7–C12 117°, C7–C8–C9 119°, C8–C9–N10 124°, C9–N10–C11 116°, N10–C11–C12 124°, C7–C12–C11 120°, C4–S13–C14 103°, C4–S13–O15 107°, C4–S13–O16 107°, C14–S13–O15 108°, C14–S13–O16 109°, O15–S13–O16 120°